Computed geometry and vibrations of CO[C@@H](OC(=O)[C@@]12CSC[C@@H]1CC[C@H]2NO)Oc1cc[nH]c1, C14H20N2O5S (gas phase, Å, at the energy minimum)

42
CO[C@@H](OC(=O)[C@@]12CSC[C@@H]1CC[C@H]2NO)Oc1cc[nH]c1
H 0.20 -2.31 2.44
C 2.08 1.10 3.17
H 3.18 -0.68 0.38
C 0.65 -0.28 1.82
H -1.26 2.42 2.25
H -1.10 0.14 3.05
H 2.53 0.38 3.85
H 0.87 -1.29 3.73
C -3.85 -1.22 -3.51
N -0.84 1.70 1.67
H -3.07 -1.69 -1.50
S 2.59 -2.10 2.24
H 2.42 0.20 -3.80
O 0.52 0.12 -0.52
N -3.50 -0.24 -4.40
H 1.68 -1.31 -3.23
C 0.63 1.41 3.58
H 1.94 1.26 1.01
H -1.73 1.19 0.06
C -0.29 0.69 2.57
H -4.62 -1.94 -3.74
C -3.06 -1.08 -2.39
H -3.93 -0.11 -5.30
H 0.43 2.48 3.54
H 2.71 1.98 3.17
O -1.29 0.55 -1.77
H -0.21 -1.18 -1.95
H 4.05 -0.21 1.85
O -1.96 1.13 1.00
C 0.10 -0.71 0.48
H 0.42 1.08 4.60
C 1.92 -0.28 -2.97
C -2.50 0.54 -3.89
C -0.07 -0.11 -1.78
C 0.92 -1.53 2.67
C 1.98 0.48 1.77
C 3.08 -0.52 1.45
O 0.73 0.47 -2.74
H -2.08 1.37 -4.42
H 2.56 -0.27 -2.09
O -0.60 -1.67 0.29
C -2.22 0.03 -2.65

Vibrational wavenumbers, cm⁻¹: 12, 24, 25, 41, 66, 69, 78, 101, 120, 132, 147, 156, 167, 198, 216, 254, 283, 286, 321, 342, 352, 402, 410, 437, 461, 467, 472, 530, 568, 588, 602, 612, 642, 650, 667, 706, 720, 743, 757, 760, 782, 803, 805, 828, 865, 874, 890, 895, 913, 948, 986, 991, 1013, 1028, 1035, 1050, 1061, 1063, 1073, 1082, 1085, 1090, 1106, 1127, 1158, 1162, 1174, 1187, 1190, 1206, 1220, 1228, 1259, 1263, 1268, 1272, 1301, 1304, 1316, 1325, 1329, 1355, 1370, 1375, 1392, 1412, 1428, 1430, 1478, 1485, 1486, 1488, 1497, 1501, 1507, 1519, 1519, 1530, 1618, 1796, 3023, 3027, 3053, 3057, 3062, 3067, 3071, 3094, 3095, 3106, 3113, 3118, 3142, 3162, 3259, 3279, 3287, 3482, 3697, 3727
Zero-point energy: 216.2 kcal/mol
Entropy at 298.15 K (vibrations below 60 cm^-1 counted as 60): 632.6 J/(mol K)
Rotational constants (GHz): 0.502, 0.163, 0.148